# Electron affinities of radicals, computed (isolated molecules, 298.15 K, ±0.02 eV)

radical	anion	electron affinity (eV)
[NH]CCOC(=O)c1cccc(F)c1	[NH-]CCOC(=O)c1cccc(F)c1	1.185
CC(C)[C]1CC(N(C)C)CCC1=O	CC(C)[C-]1CC(N(C)C)CCC1=O	1.666
CC(C)C1CC(N(C)C)C[CH]C1=O	CC(C)C1CC(N(C)C)C[CH-]C1=O	1.760